A distorted molecule, calculated positions (Å) and forces (meV/Å, ±9). Atoms in the order of the SMILES, hydrogens last

Nc1ccc(/C=C/C=C/[C@@H]2CO2)cc1

Energy above the relaxed shape: 1378 meV

atom  x (Å)   y (Å)   z (Å)   Fx (meV/Å)  Fy (meV/Å)  Fz (meV/Å)
N1    3.891   -1.821  3.678   -565        -150        39
C2    3.080   -1.275  2.684   4459        1331        -1350
C3    3.636   -0.594  1.601   899         225         -227
C4    2.823   -0.109  0.587   25          41          -70
C5    1.436   -0.280  0.610   -405        398         -780
C6    0.633   0.253   -0.485  94          61          -78
C7    -0.706  0.184   -0.616  38          8           -16
C8    -1.415  0.739   -1.747  -7          -5          12
C9    -2.747  0.678   -1.901  5           -5          3
C10   -3.447  1.260   -3.052  -9          -5          -5
C11   -4.840  1.704   -2.951  -11         -4          -1
O12   -4.522  0.476   -3.601  2           12          3
C13   0.891   -0.967  1.703   -1856       2235        -4280
C14   1.782   -1.349  2.553   -4241       -5767       9156
H15   3.432   -1.958  4.563   -71         -22         17
H16   4.779   -1.364  3.790   -27         71          -69
H17   4.708   -0.451  1.553   36          67          -109
H18   3.274   0.417   -0.244  -8          -5          11
H19   1.192   0.755   -1.269  -26         7           -19
H20   -1.306  -0.307  0.141   -24         -11         10
H21   -0.819  1.232   -2.510  4           -5          9
H22   -3.363  0.178   -1.162  -1          1           1
H23   -2.822  1.729   -3.803  6           2           -4
H24   -5.354  1.599   -2.003  -2          1           4
H25   -5.197  2.492   -3.602  5           -2          -2
H26   -0.177  -1.126  1.765   224         -148        302
H27   1.248   -1.989  3.548   1455        1667        -2556